Computed conformers (gas phase, atoms numbered as in the SMILES, hydrogens last, ±0.4 kJ/mol)

C#CCOC(=O)NCS(C)(=O)=O

{"conformer": "1", "shape": "C2-C3-O4-C5 79°; C3-O4-C5-O6 7°; O4-C5-N7-C8 171°; C5-N7-C8-S9 -93°; N7-C8-S9-C10 67°", "relative_energy_kj_per_mol": 0.00}
{"conformer": "2", "shape": "C2-C3-O4-C5 -82°; C3-O4-C5-O6 -6°; O4-C5-N7-C8 173°; C5-N7-C8-S9 -96°; N7-C8-S9-C10 68°", "relative_energy_kj_per_mol": 2.49}
{"conformer": "3", "shape": "C2-C3-O4-C5 179°; C3-O4-C5-O6 1°; O4-C5-N7-C8 -174°; C5-N7-C8-S9 96°; N7-C8-S9-C10 -67°", "relative_energy_kj_per_mol": 2.90}
{"conformer": "4", "shape": "C2-C3-O4-C5 -168°; C3-O4-C5-O6 1°; O4-C5-N7-C8 -10°; C5-N7-C8-S9 -94°; N7-C8-S9-C10 66°", "relative_energy_kj_per_mol": 10.22}

C#CCOC(=O)NCSC

{"conformer": "1", "shape": "C2-C3-O4-C5 -178°; C3-O4-C5-O6 1°; O4-C5-N7-C8 -170°; C5-N7-C8-S9 101°; N7-C8-S9-C10 -65°", "relative_energy_kj_per_mol": 0.00}
{"conformer": "2", "shape": "C2-C3-O4-C5 -82°; C3-O4-C5-O6 -6°; O4-C5-N7-C8 170°; C5-N7-C8-S9 -101°; N7-C8-S9-C10 66°", "relative_energy_kj_per_mol": 0.22}
{"conformer": "3", "shape": "C2-C3-O4-C5 -87°; C3-O4-C5-O6 -6°; O4-C5-N7-C8 -19°; C5-N7-C8-S9 -96°; N7-C8-S9-C10 64°", "relative_energy_kj_per_mol": 5.23}

C=CCNC(=O)OC

{"conformer": "1", "shape": "C1-C2-C3-N4 -120°; C2-C3-N4-C5 -90°; C3-N4-C5-O6 -12°; N4-C5-O7-C8 178°", "relative_energy_kj_per_mol": 0.00}
{"conformer": "2", "shape": "C1-C2-C3-N4 5°; C2-C3-N4-C5 -92°; C3-N4-C5-O6 -12°; N4-C5-O7-C8 177°", "relative_energy_kj_per_mol": 0.05}
{"conformer": "3", "shape": "C1-C2-C3-N4 120°; C2-C3-N4-C5 120°; C3-N4-C5-O6 1°; N4-C5-O7-C8 180°", "relative_energy_kj_per_mol": 0.40}
{"conformer": "4", "shape": "C1-C2-C3-N4 112°; C2-C3-N4-C5 -79°; C3-N4-C5-O6 -14°; N4-C5-O7-C8 178°", "relative_energy_kj_per_mol": 3.18}
{"conformer": "5", "shape": "C1-C2-C3-N4 -2°; C2-C3-N4-C5 80°; C3-N4-C5-O6 -164°; N4-C5-O7-C8 179°", "relative_energy_kj_per_mol": 4.77}

C=CCNC(=O)OCBr

{"conformer": "1", "shape": "C1-C2-C3-N4 -118°; C2-C3-N4-C5 -156°; C3-N4-C5-O6 -174°; N4-C5-O7-C8 172°; C5-O7-C8-Br9 -86°", "relative_energy_kj_per_mol": 0.00}
{"conformer": "2", "shape": "C1-C2-C3-N4 -122°; C2-C3-N4-C5 78°; C3-N4-C5-O6 -175°; N4-C5-O7-C8 173°; C5-O7-C8-Br9 -89°", "relative_energy_kj_per_mol": 1.08}
{"conformer": "3", "shape": "C1-C2-C3-N4 5°; C2-C3-N4-C5 -94°; C3-N4-C5-O6 -9°; N4-C5-O7-C8 178°; C5-O7-C8-Br9 -179°", "relative_energy_kj_per_mol": 2.29}
{"conformer": "4", "shape": "C1-C2-C3-N4 -121°; C2-C3-N4-C5 -111°; C3-N4-C5-O6 -5°; N4-C5-O7-C8 179°; C5-O7-C8-Br9 179°", "relative_energy_kj_per_mol": 2.49}

C=CCNC(=O)OCC#N

{"conformer": "1", "shape": "C1-C2-C3-N4 -121°; C2-C3-N4-C5 -94°; C3-N4-C5-O6 -10°; N4-C5-O7-C8 -177°; C5-O7-C8-C9 79°", "relative_energy_kj_per_mol": 0.00}
{"conformer": "2", "shape": "C1-C2-C3-N4 -121°; C2-C3-N4-C5 -100°; C3-N4-C5-O6 -8°; N4-C5-O7-C8 -177°; C5-O7-C8-C9 82°", "relative_energy_kj_per_mol": 0.03}
{"conformer": "3", "shape": "C1-C2-C3-N4 -5°; C2-C3-N4-C5 95°; C3-N4-C5-O6 10°; N4-C5-O7-C8 -178°; C5-O7-C8-C9 -177°", "relative_energy_kj_per_mol": 0.95}
{"conformer": "4", "shape": "C1-C2-C3-N4 -120°; C2-C3-N4-C5 -127°; C3-N4-C5-O6 -1°; N4-C5-O7-C8 180°; C5-O7-C8-C9 177°", "relative_energy_kj_per_mol": 1.20}
{"conformer": "5", "shape": "C1-C2-C3-N4 -112°; C2-C3-N4-C5 79°; C3-N4-C5-O6 13°; N4-C5-O7-C8 178°; C5-O7-C8-C9 -81°", "relative_energy_kj_per_mol": 3.26}

C=CCNC(=O)OCC(=O)O

{"conformer": "1", "shape": "C1-C2-C3-N4 10°; C2-C3-N4-C5 -86°; C3-N4-C5-O6 -13°; N4-C5-O7-C8 -172°; C5-O7-C8-C9 73°", "relative_energy_kj_per_mol": 0.00}
{"conformer": "2", "shape": "C1-C2-C3-N4 -120°; C2-C3-N4-C5 -142°; C3-N4-C5-O6 7°; N4-C5-O7-C8 174°; C5-O7-C8-C9 -75°", "relative_energy_kj_per_mol": 3.36}
{"conformer": "3", "shape": "C1-C2-C3-N4 5°; C2-C3-N4-C5 -101°; C3-N4-C5-O6 -6°; N4-C5-O7-C8 172°; C5-O7-C8-C9 -75°", "relative_energy_kj_per_mol": 3.72}
{"conformer": "4", "shape": "C1-C2-C3-N4 7°; C2-C3-N4-C5 -89°; C3-N4-C5-O6 -13°; N4-C5-O7-C8 -177°; C5-O7-C8-C9 70°", "relative_energy_kj_per_mol": 4.88}
{"conformer": "5", "shape": "C1-C2-C3-N4 -121°; C2-C3-N4-C5 -102°; C3-N4-C5-O6 -9°; N4-C5-O7-C8 -179°; C5-O7-C8-C9 71°", "relative_energy_kj_per_mol": 6.38}